# Bond strengths, calculated (isolated molecules, 298.15 K, ±0.5 kcal/mol)

## N#CC=CC[N+](=O)[O-]

bond: radicals formed; bond dissociation enthalpy (kcal/mol)
C-C: [C]#N + [CH]=CC[N+](=O)[O-]; 131.0
C-H: N#CC=[C]C[N+](=O)[O-] + [H]; 112.8
C-H: N#C[C]=CC[N+](=O)[O-] + [H]; 107.8
C-C: [CH]=CC#N + [CH2][N+](=O)[O-]; 101.5
C-H: N#CC=C[CH][N+](=O)[O-] + [H]; 82.8
C-N: [CH2]C=CC#N + O=[N+][O-]; 41.0

## N#CCC=CC(F)F

C-H: N#CCC=[C]C(F)F + [H]; 113.8
C-H: N#CC[C]=CC(F)F + [H]; 111.0
C-F: N#CCC=C[CH]F + [F]; 105.6
C-C: [CH]=CCC#N + F[CH]F; 105.3
C-C: [C]#N + [CH2]C=CC(F)F; 104.9
C-C: [CH2]C#N + [CH]=CC(F)F; 93.8
C-H: N#CCC=C[C](F)F + [H]; 90.5
C-H: N#C[CH]C=CC(F)F + [H]; 82.4

## N#CCC=CCC#N

C-H: N#CC[C]=CCC#N + [H]; 111.9
C-C: [C]#N + [CH2]C=CCC#N; 106.2
C-C: [CH2]C#N + [CH]=CCC#N; 95.4
C-H: N#C[CH]C=CCC#N + [H]; 82.2

## N#CCC=CCC(N)=O

N-H: N#CCC=CCC([NH])=O + [H]; 113.1
C-H: N#CC[C]=CCC(N)=O + [H]; 109.7
C-H: N#CCC=[C]CC(N)=O + [H]; 109.2
C-C: [C]#N + [CH2]C=CCC(N)=O; 105.6
C-N: N#CCC=CC[C]=O + [NH2]; 99.6
C-C: [CH]=CCC#N + [CH2]C(N)=O; 99.0
C-C: [CH2]C#N + [CH]=CCC(N)=O; 94.7
C-H: N#CCC=C[CH]C(N)=O + [H]; 83.3
C-H: N#C[CH]C=CCC(N)=O + [H]; 81.1
C-C: [CH2]C=CCC#N + N[C]=O; 73.1